## Computed tautomeric equilibria (isolated molecules, 298.15 K, from a machine-learned potential, ±0.3 kcal/mol)

tautomer A	tautomer B	ΔH (A to B) (kcal/mol)	ΔG (A to B) (kcal/mol)	B at equilibrium (%)
CNc1cnn[nH]1	CN=c1cn[nH][nH]1	18.3	18.5	<1
CNc1cnn[nH]1	CNc1cn[nH]n1	-5.7	-5.7	>99
CNc1cnn[nH]1	CNc1c[nH]nn1	-1.8	-1.8	95